Computed tautomers (gas phase, 298.15 K, ±1.5 kJ/mol):

{"tautomer_a": "CSc1cccc(O)c1", "tautomer_b": "CSC1=CC=CC(=O)C1", "delta_h_a_to_b_kj_per_mol": 71, "delta_g_a_to_b_kj_per_mol": 67, "b_at_equilibrium": "<1"}
{"tautomer_a": "NC(=O)C1CC(Cl)C1", "tautomer_b": "N=C(O)C1CC(Cl)C1", "delta_h_a_to_b_kj_per_mol": 49, "delta_g_a_to_b_kj_per_mol": 51, "b_at_equilibrium": "<1"}
{"tautomer_a": "NC(=O)C1CC(Cl)C1", "tautomer_b": "NC(O)=C1CC(Cl)C1", "delta_h_a_to_b_kj_per_mol": 106, "delta_g_a_to_b_kj_per_mol": 105, "b_at_equilibrium": "<1"}
{"tautomer_a": "CC(=O)NCC#CBr", "tautomer_b": "C=C(O)NCC#CBr", "delta_h_a_to_b_kj_per_mol": 101, "delta_g_a_to_b_kj_per_mol": 107, "b_at_equilibrium": "<1"}
{"tautomer_a": "CC(=O)NCC#CBr", "tautomer_b": "CC(O)=NCC#CBr", "delta_h_a_to_b_kj_per_mol": 54, "delta_g_a_to_b_kj_per_mol": 59, "b_at_equilibrium": "<1"}